# Vibrations (calculated, gas phase, harmonic)

## CO[C@]12SCCC[C@H]1CNC[C@@H]2/N=N/C1CCOCC1, C14H25N3O2S

Harmonic vibrations (cm^-1): 16, 41, 45, 79, 84, 121, 129, 147, 157, 172, 198, 211, 216, 247, 268, 291, 300, 315, 335, 361, 393, 403, 425, 436, 456, 500, 507, 519, 537, 559, 614, 659, 682, 697, 737, 807, 824, 841, 847, 857, 880, 893, 906, 936, 947, 951, 959, 980, 1000, 1012, 1020, 1045, 1048, 1060, 1096, 1099, 1117, 1129, 1131, 1143, 1152, 1156, 1185, 1187, 1194, 1208, 1210, 1221, 1229, 1254, 1260, 1274, 1294, 1308, 1308, 1315, 1328, 1334, 1338, 1344, 1361, 1375, 1378, 1382, 1389, 1392, 1397, 1399, 1410, 1419, 1466, 1469, 1482, 1488, 1492, 1494, 1496, 1501, 1505, 1512, 1516, 1526, 1529, 1607, 2998, 3007, 3025, 3028, 3032, 3037, 3041, 3045, 3046, 3048, 3048, 3053, 3056, 3074, 3089, 3089, 3095, 3097, 3100, 3100, 3108, 3110, 3119, 3138, 3513
Zero-point energy: 248.1 kcal/mol
Entropy at 298.15 K (vibrations below 60 cm^-1 counted as 60): 590.4 J/(mol K)
Rotational constants (GHz): 0.681, 0.161, 0.151

## CO[C@]12SCNC[C@]1(C(=O)Oc1ccncc1)C[C@H](Cl)N[C@H]2N, C14H19ClN4O3S

Harmonic vibrations (cm^-1): 20, 31, 47, 63, 89, 110, 113, 131, 136, 152, 177, 198, 200, 221, 246, 274, 282, 304, 316, 331, 368, 374, 393, 394, 402, 404, 427, 451, 484, 509, 531, 550, 571, 579, 618, 622, 671, 684, 704, 726, 744, 760, 785, 817, 829, 859, 865, 870, 898, 905, 922, 933, 961, 976, 986, 1002, 1008, 1018, 1051, 1076, 1078, 1097, 1116, 1124, 1143, 1147, 1163, 1179, 1182, 1189, 1209, 1226, 1229, 1233, 1257, 1262, 1264, 1288, 1305, 1321, 1333, 1354, 1357, 1377, 1388, 1404, 1426, 1444, 1466, 1469, 1481, 1487, 1496, 1507, 1515, 1524, 1529, 1629, 1637, 1662, 1804, 3026, 3053, 3056, 3070, 3102, 3102, 3107, 3134, 3136, 3141, 3164, 3178, 3181, 3214, 3220, 3506, 3518, 3560, 3603
Zero-point energy: 212.4 kcal/mol
Entropy at 298.15 K (vibrations below 60 cm^-1 counted as 60): 624.7 J/(mol K)
Rotational constants (GHz): 0.369, 0.171, 0.146

## CO[C@]12SCNC[C@]1(C(=O)Oc1ccncc1)C[C@@H](Cl)N[C@H]2N, C14H19ClN4O3S

Harmonic vibrations (cm^-1): 21, 48, 58, 78, 100, 104, 116, 138, 145, 173, 183, 203, 215, 229, 239, 259, 276, 278, 304, 325, 352, 359, 383, 393, 395, 415, 430, 453, 480, 514, 525, 538, 547, 576, 584, 640, 671, 676, 686, 715, 740, 745, 773, 816, 821, 858, 864, 866, 895, 898, 915, 933, 956, 975, 992, 1002, 1003, 1009, 1042, 1079, 1090, 1100, 1102, 1115, 1141, 1152, 1166, 1178, 1181, 1183, 1199, 1225, 1229, 1242, 1257, 1260, 1266, 1303, 1310, 1315, 1330, 1358, 1364, 1376, 1390, 1425, 1443, 1461, 1466, 1468, 1473, 1496, 1507, 1510, 1521, 1528, 1530, 1628, 1635, 1678, 1813, 3022, 3074, 3075, 3080, 3090, 3096, 3134, 3137, 3139, 3140, 3143, 3178, 3182, 3211, 3241, 3517, 3519, 3564, 3606
Zero-point energy: 212.4 kcal/mol
Entropy at 298.15 K (vibrations below 60 cm^-1 counted as 60): 621.6 J/(mol K)
Rotational constants (GHz): 0.403, 0.179, 0.149

## CO[C@]12SCNC[C@]1(C(=O)Oc1ccncc1)C[C@@H](Cl)N[C@@H]2N, C14H19ClN4O3S

Harmonic vibrations (cm^-1): 22, 32, 55, 82, 92, 107, 115, 137, 144, 173, 179, 185, 210, 219, 261, 266, 283, 302, 322, 339, 350, 374, 382, 392, 395, 407, 423, 445, 462, 489, 526, 544, 554, 562, 588, 670, 674, 689, 698, 729, 740, 754, 786, 808, 814, 821, 857, 862, 892, 898, 916, 936, 956, 973, 988, 1000, 1009, 1011, 1048, 1072, 1078, 1097, 1102, 1127, 1143, 1166, 1172, 1181, 1187, 1190, 1198, 1226, 1230, 1236, 1256, 1260, 1265, 1283, 1308, 1322, 1330, 1355, 1359, 1376, 1391, 1403, 1443, 1459, 1463, 1468, 1472, 1493, 1499, 1504, 1510, 1530, 1534, 1630, 1635, 1672, 1818, 3015, 3073, 3076, 3077, 3080, 3090, 3132, 3134, 3137, 3138, 3141, 3179, 3181, 3219, 3223, 3521, 3554, 3556, 3646
Zero-point energy: 212.4 kcal/mol
Entropy at 298.15 K (vibrations below 60 cm^-1 counted as 60): 621.4 J/(mol K)
Rotational constants (GHz): 0.406, 0.176, 0.146

## CO[C@H]1[C@H](Br)[C@H](P(C)C)[C@@H](C)[C@H]1SC, C10H20BrOPS

Harmonic vibrations (cm^-1): 30, 60, 67, 75, 100, 111, 118, 138, 142, 175, 186, 204, 218, 224, 234, 241, 253, 267, 274, 286, 308, 384, 402, 454, 495, 621, 687, 702, 725, 735, 742, 788, 810, 826, 870, 903, 923, 929, 962, 964, 976, 985, 1009, 1043, 1046, 1091, 1121, 1129, 1156, 1176, 1187, 1217, 1222, 1238, 1282, 1292, 1302, 1313, 1317, 1328, 1351, 1359, 1371, 1392, 1414, 1466, 1470, 1475, 1477, 1482, 1484, 1491, 1497, 1503, 1505, 1514, 3006, 3007, 3020, 3022, 3026, 3037, 3043, 3048, 3066, 3068, 3108, 3109, 3118, 3120, 3125, 3126, 3128, 3133, 3142, 3145
Zero-point energy: 180.0 kcal/mol
Entropy at 298.15 K (vibrations below 60 cm^-1 counted as 60): 581.3 J/(mol K)
Rotational constants (GHz): 0.487, 0.318, 0.265

## CO[C@H]1[C@H](Br)[C@@H](P(C)C)[C@H](C)[C@H]1SC, C10H20BrOPS

Harmonic vibrations (cm^-1): 36, 55, 69, 92, 99, 106, 123, 152, 160, 170, 186, 192, 196, 205, 214, 222, 234, 265, 294, 315, 346, 362, 403, 466, 474, 561, 675, 689, 727, 728, 763, 785, 815, 829, 884, 908, 918, 934, 959, 965, 976, 988, 997, 1058, 1069, 1090, 1134, 1151, 1174, 1182, 1187, 1202, 1222, 1243, 1274, 1287, 1308, 1320, 1328, 1336, 1350, 1362, 1378, 1392, 1414, 1457, 1470, 1472, 1474, 1479, 1484, 1499, 1501, 1503, 1504, 1514, 3003, 3025, 3028, 3030, 3030, 3042, 3050, 3053, 3056, 3064, 3105, 3110, 3112, 3117, 3126, 3130, 3132, 3135, 3140, 3166
Zero-point energy: 180.1 kcal/mol
Entropy at 298.15 K (vibrations below 60 cm^-1 counted as 60): 580.8 J/(mol K)
Rotational constants (GHz): 0.461, 0.332, 0.272